**Deprotonation enthalpies of [N-]=[N+]=Cc1ccc(S)o1 (computed, isolated molecules, 298.15 K, machine-learned potential, ±0.5 kcal/mol)**

| ion formed | atom | deprotonation enthalpy (kcal/mol) |
| --- | --- | --- |
| [N-]=[N+]=Cc1ccc([S-])o1 | S | 333.2 |